Distorted molecules: calculated positions (Å) and forces (eV/Å, ±0.009); atoms in the order of the SMILES, hydrogens last

C=C[C@@H](N/C=C/[C@H]1CO1)C(F)F

Energy above the relaxed shape: 0.388 eV

23
positions, forces
C 1.606 1.856 1.694 -0.414 0.959 -0.948
C 0.625 1.005 1.978 0.422 -0.386 0.790
C -0.690 0.992 1.270 -0.603 -1.844 1.060
N -0.924 -0.266 0.516 0.103 0.318 0.236
C -0.172 -0.432 -0.653 0.151 -2.677 1.020
C 0.306 -1.652 -1.065 -0.480 4.663 -1.286
C 0.938 -1.730 -2.385 2.491 -1.712 0.778
C 0.260 -1.533 -3.617 -0.500 -0.079 -2.516
O 1.144 -0.528 -3.125 -0.185 0.216 0.360
C -1.873 1.128 2.254 1.124 0.057 -0.184
F -1.839 0.100 3.140 -0.130 -0.238 0.005
F -1.722 2.260 2.979 -0.148 0.150 -0.057
H 1.481 2.627 0.903 0.059 -0.640 0.628
H 2.538 1.883 2.222 0.259 -0.197 0.163
H 0.796 0.258 2.778 -0.314 0.444 -0.581
H -0.757 1.811 0.610 -0.038 0.914 -0.974
H -0.905 -1.096 1.116 -0.010 0.577 -0.229
H -0.008 0.450 -1.198 0.225 0.863 -0.774
H 0.167 -2.494 -0.519 -0.333 -2.434 1.558
H 1.844 -2.418 -2.436 -1.161 0.847 0.121
H -0.792 -1.274 -3.640 0.005 0.078 0.200
H 0.627 -2.001 -4.553 -0.282 0.136 0.727
H -2.832 1.135 1.758 -0.240 -0.015 -0.096

Bond to hydrogen, length, relaxed length, force on H away from its neighbour:
C1–H13 1.112 1.082 -0.897
C1–H14 1.072 1.080 0.301
C2–H15 1.108 1.084 -0.767
C3–H16 1.054 1.093 1.323
N4–H17 1.024 1.010 -0.602
C5–H18 1.050 1.083 1.162
C6–H19 1.013 1.084 2.908
C7–H20 1.139 1.085 -1.441
C8–H21 1.084 1.082 0.010
C8–H22 1.109 1.082 -0.764
C10–H23 1.080 1.088 0.257

C[Si](C)(C)/C=C(/O)C[SiH3]

Energy above the relaxed shape: 3.916 eV

25
positions, forces
C 0.778 -1.980 -1.321 -1.164 3.371 -2.894
Si 1.010 -0.099 -0.992 0.344 -0.977 1.913
C 2.654 0.466 -1.702 -1.504 -1.852 4.606
C -0.410 0.698 -1.905 -2.287 2.593 6.081
C 1.031 0.276 0.993 -1.741 -1.490 -5.944
C -0.005 0.070 1.790 -1.844 -3.141 -12.833
O 0.066 0.252 2.932 0.261 2.720 15.442
C -1.406 -0.531 1.452 1.638 -0.263 0.833
Si -2.710 0.783 1.525 1.812 -0.761 3.705
H -0.132 -2.214 -0.858 -1.524 -0.704 0.253
H 0.779 -2.158 -2.443 -0.401 0.202 1.284
H 1.490 -2.562 -0.939 2.979 -2.207 1.683
H 3.460 0.054 -1.137 0.640 -0.910 0.063
H 2.689 1.426 -1.404 0.169 3.790 0.286
H 2.699 0.318 -2.668 0.562 -0.579 -4.856
H -0.405 1.873 -1.661 -0.039 -2.359 -0.153
H -1.470 0.322 -1.432 2.498 0.762 -1.866
H -0.244 0.722 -2.888 -0.148 -0.704 -4.059
H 1.800 0.806 1.382 2.632 1.398 1.219
H 0.893 0.632 3.274 -0.373 -0.276 -0.486
H -1.463 -1.383 2.177 -0.657 0.835 -0.467
H -1.516 -0.954 0.480 0.561 -0.409 -0.896
H -2.788 1.160 2.972 0.150 0.386 -0.293
H -3.917 0.213 1.388 -3.024 -1.291 -1.005
H -2.430 1.868 0.746 0.462 1.865 -1.613

Bond to hydrogen, length, relaxed length, force on H away from its neighbour:
C1–H10 1.047 1.091 1.593
C1–H11 1.136 1.092 -1.300
C1–H12 0.996 1.091 4.066
C3–H13 1.067 1.091 0.868
C3–H14 1.006 1.091 3.708
C3–H15 0.978 1.091 4.908
C4–H16 1.200 1.090 -2.341
C4–H17 1.220 1.090 -3.128
C4–H18 0.997 1.092 3.960
C5–H19 1.012 1.090 3.202
O7–H20 0.972 0.961 -0.596
C8–H21 1.120 1.092 -0.904
C8–H22 1.066 1.088 0.922
Si9–H23 1.497 1.472 -0.194
Si9–H24 1.342 1.478 3.371
Si9–H25 1.365 1.475 2.498

O=C[C@@H]1C[C@@H]1/C=C\c1cccs1

Energy above the relaxed shape: 0.447 eV

22
positions, forces
O -1.514 1.137 2.592 0.427 0.638 0.604
C -2.009 1.072 1.495 0.069 -1.568 0.935
C -2.170 -0.196 0.821 0.182 -1.878 -0.774
C -2.116 -1.492 1.620 1.283 0.928 -0.174
C -0.917 -1.144 0.762 -1.078 -0.505 -0.253
C 0.369 -0.753 1.365 -1.436 -0.129 -0.877
C 1.347 -0.174 0.685 2.094 0.358 1.107
C 1.424 0.208 -0.678 0.999 0.971 -2.494
C 2.607 0.689 -1.342 -2.099 -0.819 1.652
C 2.379 1.054 -2.672 -2.194 -0.851 0.238
C 1.059 0.848 -3.095 1.413 -0.176 2.050
S 0.082 0.231 -1.824 0.870 0.117 0.354
H -2.411 1.893 0.984 -0.489 1.841 -0.780
H -2.784 -0.235 -0.073 0.107 0.221 0.084
H -2.740 -2.303 1.341 -0.446 -0.397 -0.393
H -1.956 -1.387 2.679 -0.044 0.184 0.174
H -0.840 -1.702 -0.181 -0.109 0.377 0.353
H 0.442 -0.944 2.389 0.458 -0.115 1.407
H 2.291 0.054 1.245 -0.919 -0.243 -0.528
H 3.529 0.749 -0.775 -0.015 0.086 -0.327
H 3.123 1.384 -3.308 1.302 0.707 -1.176
H 0.620 1.017 -4.027 -0.375 0.254 -1.182

Bond to hydrogen, length, relaxed length, force on H away from its neighbour:
C2–H13 1.047 1.102 2.012
C3–H14 1.085 1.082 -0.138
C4–H15 1.061 1.079 0.669
C4–H16 1.076 1.080 0.183
C5–H17 1.098 1.082 -0.502
C6–H18 1.044 1.081 1.433
C7–H19 1.121 1.083 -1.087
C9–H20 1.084 1.080 -0.179
C10–H21 1.033 1.078 1.888
C11–H22 1.044 1.076 1.254